Calculated electron affinities of radicals (isolated molecules, 298.15 K, machine-learned potential, ±0.6 kcal/mol)

radical: anion | electron affinity (kcal/mol)
- [CH2]C(=O)NCOC(=O)c1cccc(Br)c1: [CH2-]C(=O)NCOC(=O)c1cccc(Br)c1 | 45.5
- [CH2]C(=O)OC1CC(C=C)CO1: C=CC1COC(OC([CH2-])=O)C1 | 46.4
- CCC([N]C(=O)c1ccccc1)c1ccccc1: CCC([N-]C(=O)c1ccccc1)c1ccccc1 | 71.8
- CC(=O)[N]COC(=O)c1cccc(Br)c1: CC(=O)[N-]COC(=O)c1cccc(Br)c1 | 75.0